Calculated positions (bohr), displacements from the relaxed shape (bohr), forces (hartree/bohr, ±0.00018) and work on the way back, half of force times distance (hartree), distorted molecules. Atoms in the order of the SMILES, hydrogens last

# N=C/C=C/c1ccncc1

18
positions, displacements, forces, work
N -5.742 4.255 -3.029 -0.029 -0.137 0.213 -0.0803 0.1065 -0.1386 0.0209
C -4.824 3.085 -1.394 0.145 0.065 0.005 -0.0279 -0.0746 0.1826 0.0040
C -2.346 2.009 -1.292 0.112 0.110 0.129 -0.0025 0.0165 -0.0750 0.0041
C -1.733 0.494 0.507 -0.103 0.046 0.019 0.1590 -0.0179 -0.0504 0.0091
C 0.920 -0.665 0.992 0.072 0.098 0.329 -0.0850 0.1588 -0.2411 0.0349
C 1.502 -2.171 2.594 0.058 0.039 -0.190 -0.0246 -0.1331 0.2300 0.0252
C 3.789 -3.278 2.965 -0.011 0.077 0.012 0.0152 0.0377 -0.0869 -0.0008
N 5.481 -2.911 1.173 -0.099 0.250 -0.006 0.0289 -0.0323 -0.0387 0.0054
C 4.844 -1.931 -1.268 -0.159 -0.159 -0.414 -0.0709 0.0398 0.1384 0.0262
C 2.545 -0.410 -1.114 -0.164 0.146 0.085 0.0919 -0.1271 0.1030 0.0124
H -7.584 5.036 -2.845 -0.083 0.011 0.081 0.0362 -0.0216 0.0026 0.0015
H -6.325 2.727 0.612 -0.191 0.109 0.355 0.0504 0.0014 -0.0432 0.0124
H -1.346 2.251 -3.122 -0.035 -0.060 -0.060 0.0015 0.0013 0.0198 0.0007
H -2.770 0.339 1.905 0.120 0.220 -0.168 -0.1093 -0.0177 0.1346 0.0198
H 0.071 -2.381 4.158 -0.012 0.061 -0.135 0.0137 -0.0065 -0.0124 -0.0006
H 4.181 -4.312 4.504 -0.100 0.168 -0.087 0.0208 -0.0323 0.0539 0.0061
H 6.458 -1.514 -2.274 -0.003 0.112 0.005 0.0238 0.0009 -0.0360 0.0001
H 2.354 0.468 -2.605 -0.041 -0.064 0.292 -0.0410 0.1001 -0.1426 0.0232

Sum of the work: 0.2044 hartree. Energy above the relaxed shape: 0.1991 hartree

# Cl[C@H](CC1CCC1)Oc1ccccc1

29
positions, displacements, forces, work
Cl -2.114 2.582 -4.992 -0.093 0.000 0.073 0.0033 -0.0011 -0.0034 0.0003
C -1.292 1.469 -1.908 -0.017 0.032 0.018 0.0159 0.0152 0.0166 -0.0003
C -2.381 3.297 0.058 0.019 0.098 0.044 -0.0066 -0.0556 -0.0083 0.0030
C -2.084 2.216 2.658 -0.039 0.020 -0.013 0.0115 -0.0057 0.0066 0.0003
C -3.299 -0.383 3.366 0.040 -0.062 -0.037 -0.0290 0.0404 0.0106 0.0020
C -3.867 0.851 6.023 -0.001 0.023 -0.010 0.0131 -0.0033 -0.0093 0.0000
C -3.557 3.478 4.818 -0.042 0.007 -0.028 0.0338 -0.0104 0.0138 0.0009
O 1.345 1.334 -1.490 0.030 -0.003 0.067 -0.0190 0.0149 -0.0046 0.0005
C 2.630 -0.612 -2.520 -0.015 0.049 0.026 0.0193 -0.0214 -0.0087 0.0008
C 1.699 -2.401 -4.206 0.046 0.016 0.023 -0.0289 -0.0086 -0.0185 0.0009
C 3.205 -4.433 -5.085 0.010 -0.054 -0.008 0.0061 0.0472 0.0352 0.0014
C 5.670 -4.581 -4.236 -0.012 0.004 0.040 0.0160 -0.0316 -0.0210 0.0006
C 6.677 -2.792 -2.643 0.026 0.006 -0.040 0.0005 0.0115 0.0200 0.0004
C 5.146 -0.837 -1.767 0.004 0.005 -0.030 0.0064 -0.0010 0.0004 0.0000
H -2.020 -0.407 -1.708 0.086 0.038 0.121 -0.0104 -0.0095 -0.0019 0.0007
H -4.354 3.404 -0.371 0.056 0.010 0.028 -0.0141 0.0075 -0.0034 0.0004
H -1.503 5.035 -0.128 0.027 -0.020 0.080 0.0157 0.0367 -0.0046 0.0003
H -0.071 2.123 3.116 -0.031 0.017 -0.019 -0.0014 0.0009 0.0021 0.0000
H -2.170 -2.019 3.368 0.062 0.032 0.070 0.0123 -0.0204 -0.0048 0.0001
H -5.111 -0.613 2.330 -0.019 -0.041 -0.012 0.0118 -0.0038 0.0045 0.0001
H -2.365 0.472 7.385 -0.017 0.077 0.034 0.0009 -0.0002 -0.0037 0.0001
H -5.614 0.438 6.927 0.056 0.033 0.004 -0.0156 -0.0046 0.0047 0.0005
H -2.550 4.905 5.925 0.004 -0.011 -0.020 -0.0023 -0.0018 -0.0021 0.0000
H -5.256 4.241 4.166 0.054 0.020 0.002 -0.0298 0.0110 -0.0100 0.0007
H -0.270 -2.232 -4.957 -0.015 0.023 -0.030 0.0210 -0.0019 0.0087 0.0003
H 2.486 -5.726 -6.365 0.059 0.014 0.027 -0.0139 -0.0223 -0.0211 0.0009
H 6.874 -6.154 -4.919 0.015 -0.045 0.034 -0.0091 0.0123 0.0063 0.0002
H 8.599 -2.968 -1.886 0.012 -0.036 0.080 -0.0090 0.0016 -0.0076 0.0004
H 5.892 0.534 -0.470 0.037 -0.026 -0.037 0.0014 0.0041 0.0036 0.0001

Sum of the work: 0.0156 hartree. Energy above the relaxed shape: 0.0155 hartree

# COCCC(=O)CB(O)O

21
positions, displacements, forces, work
C -1.101 -5.291 -0.390 -0.102 0.002 0.115 0.0373 0.0169 -0.1550 0.0108
O -1.130 -2.654 -0.838 -0.096 -0.018 -0.067 0.0032 0.0136 0.0000 0.0003
C -3.037 -1.415 0.621 -0.021 0.077 -0.011 -0.0002 -0.0633 0.0311 0.0026
C -2.708 1.261 0.491 -0.137 -0.063 -0.072 0.0215 0.0385 0.1190 0.0070
C -0.237 2.012 2.188 -0.037 0.009 0.132 -0.0122 0.0289 -0.0810 0.0050
O 0.013 1.189 4.235 -0.157 0.148 0.132 0.0075 -0.0172 0.0434 -0.0010
C 1.649 3.783 0.818 0.033 -0.024 -0.050 -0.0053 -0.0175 0.0095 0.0001
B 3.376 2.484 -1.366 -0.033 -0.056 -0.170 -0.0017 0.0562 0.0574 0.0064
O 5.383 4.059 -1.918 -0.012 0.075 0.056 0.0044 -0.0288 -0.0239 0.0018
O 3.122 0.210 -2.202 0.020 -0.010 0.027 -0.0471 -0.0893 -0.0059 0.0001
H -2.682 -6.239 -1.268 0.099 -0.128 -0.115 -0.0122 -0.0010 0.0121 0.0012
H -0.601 -5.651 1.334 0.082 0.174 -0.129 0.0177 -0.0275 0.1044 0.0084
H 0.584 -5.889 -1.749 0.049 0.114 -0.082 -0.0310 0.0045 0.0322 0.0018
H -4.783 -2.001 -0.180 0.052 -0.007 0.030 -0.0218 -0.0061 -0.0040 0.0006
H -2.867 -2.269 2.600 0.096 -0.112 0.014 -0.0070 0.0198 -0.0202 0.0016
H -2.341 1.813 -1.256 0.100 -0.165 0.130 0.0060 0.0314 -0.0806 0.0075
H -4.178 2.420 1.546 -0.023 0.121 0.092 0.0100 -0.0181 -0.0222 0.0022
H 2.911 4.628 2.210 0.116 -0.031 -0.113 0.0006 -0.0021 -0.0004 -0.0001
H 0.747 5.338 -0.162 0.161 0.020 -0.067 -0.0115 0.0036 0.0009 0.0009
H 6.441 3.047 -3.051 0.057 -0.067 0.172 -0.0022 0.0155 0.0066 0.0000
H 1.611 -0.991 -1.493 -0.073 -0.211 0.145 0.0438 0.0419 -0.0233 0.0077

Sum of the work: 0.0650 hartree. Energy above the relaxed shape: 0.0661 hartree